Computed proton affinities (isolated molecules, 298.15 K, machine-learned potential, ±0.02 eV)

**NCCC(N)CS**

| ion formed | atom | proton affinity (eV) |
| --- | --- | --- |
| NCCC([NH3+])CS | N | 10.215 |
| NC(CS)CC[NH3+] | N | 10.130 |

**NCCC(N)C[N+](=O)[O-]**

| ion formed | atom | proton affinity (eV) |
| --- | --- | --- |
| NCCC([NH3+])C[N+](=O)[O-] | N | 9.943 |
| NC(CC[NH3+])C[N+](=O)[O-] | N | 9.869 |

**NCCC(N)Cc1ccccc1**

| ion formed | atom | proton affinity (eV) |
| --- | --- | --- |
| NCCC([NH3+])Cc1ccccc1 | N | 10.397 |
| NC(CC[NH3+])Cc1ccccc1 | N | 10.287 |

**C#CCC(O)CBr**

| ion formed | atom | proton affinity (eV) |
| --- | --- | --- |
| C#CCC([OH2+])CBr | O | 8.257 |

**C#CCC(O)CC**

| ion formed | atom | proton affinity (eV) |
| --- | --- | --- |
| C#CCC([OH2+])CC | O | 8.382 |

**C#CCC(O)CC(=O)OO**

| ion formed | atom | proton affinity (eV) |
| --- | --- | --- |
| C#CCC(O)CC(=[OH+])OO | O | 8.665 |

**C#CCC(O)CC(N)=O**

| ion formed | atom | proton affinity (eV) |
| --- | --- | --- |
| C#CCC(O)CC(N)=[OH+] | O | 9.398 |

**C#CCC(O)CCO**

| ion formed | atom | proton affinity (eV) |
| --- | --- | --- |
| C#CCC([OH2+])CCO | O | 9.007 |
| C#CCC(O)CC[OH2+] | O | 8.935 |